## Computed conformers (gas phase, atoms numbered as in the SMILES, hydrogens last, ±0.1 kcal/mol)

### N[C@@H](CO)CCCl

| conformer | shape | ΔE (kcal/mol) |
| --- | --- | --- |
| 1 | H8-N1-C2-C3 64°; N1-C2-C3-O4 57°; C2-C3-O4-H13 -41°; N1-C2-C5-C6 53°; C2-C5-C6-Cl7 56°; hydrogen bond O4-H···N1 2.25 Å | 0.00 |
| 2 | H8-N1-C2-C3 161°; N1-C2-C3-O4 -55°; C2-C3-O4-H13 41°; N1-C2-C5-C6 66°; C2-C5-C6-Cl7 -179°; hydrogen bond O4-H···N1 2.21 Å | 0.66 |
| 3 | H8-N1-C2-C3 72°; N1-C2-C3-O4 59°; C2-C3-O4-H13 -44°; N1-C2-C5-C6 90°; C2-C5-C6-Cl7 -66°; hydrogen bond O4-H···N1 2.25 Å | 0.81 |
| 4 | H8-N1-C2-C3 -46°; N1-C2-C3-O4 60°; C2-C3-O4-H13 -176°; N1-C2-C5-C6 63°; C2-C5-C6-Cl7 68° | 0.82 |
| 5 | H8-N1-C2-C3 167°; N1-C2-C3-O4 -53°; C2-C3-O4-H13 38°; N1-C2-C5-C6 75°; C2-C5-C6-Cl7 -72°; hydrogen bond O4-H···N1 2.16 Å | 0.90 |

### N[C@@H](COC(F)(F)F)CC(=O)O

| conformer | shape | ΔE (kcal/mol) |
| --- | --- | --- |
| 1 | H13-N1-C2-C3 172°; N1-C2-C3-O4 -64°; C2-C3-O4-C5 179°; C3-O4-C5-F6 -60°; N1-C2-C9-C10 66° | 0.00 |
| 2 | H13-N1-C2-C3 63°; N1-C2-C3-O4 -177°; C2-C3-O4-C5 -180°; C3-O4-C5-F6 60°; N1-C2-C9-C10 -61°; hydrogen bond N1-H···O11 2.29 Å | 0.54 |
| 3 | H13-N1-C2-C3 61°; N1-C2-C3-O4 -63°; C2-C3-O4-C5 174°; C3-O4-C5-F6 179°; N1-C2-C9-C10 -60° | 0.67 |
| 4 | H13-N1-C2-C3 166°; N1-C2-C3-O4 -63°; C2-C3-O4-C5 178°; C3-O4-C5-F6 -60°; N1-C2-C9-C10 -63°; hydrogen bond O12-H···N1 1.81 Å | 0.71 |
| 5 | H13-N1-C2-C3 175°; N1-C2-C3-O4 -63°; C2-C3-O4-C5 177°; C3-O4-C5-F6 60°; N1-C2-C9-C10 172° | 1.35 |

### N[C@@H](COc1ccccc1)C(F)F

| conformer | shape | ΔE (kcal/mol) |
| --- | --- | --- |
| 1 | H14-N1-C2-C3 -56°; N1-C2-C3-O4 62°; C2-C3-O4-C5 180°; C3-O4-C5-C6 2°; N1-C2-C11-F12 176° | 0.00 |
| 2 | H14-N1-C2-C3 53°; N1-C2-C3-O4 -62°; C2-C3-O4-C5 179°; C3-O4-C5-C6 -179°; N1-C2-C11-F12 63° | 0.52 |
| 3 | H14-N1-C2-C3 179°; N1-C2-C3-O4 61°; C2-C3-O4-C5 -177°; C3-O4-C5-C6 180°; N1-C2-C11-F12 68° | 2.28 |
| 4 | H14-N1-C2-C3 73°; N1-C2-C3-O4 -175°; C2-C3-O4-C5 180°; C3-O4-C5-C6 2°; N1-C2-C11-F12 59° | 2.56 |

### N[C@@H](COc1ccccc1)c1ccco1

| conformer | shape | ΔE (kcal/mol) |
| --- | --- | --- |
| 1 | H16-N1-C2-C3 55°; N1-C2-C3-O4 -65°; C2-C3-O4-C5 178°; C3-O4-C5-C6 -179°; N1-C2-C11-C12 -17° | 0.00 |
| 2 | H16-N1-C2-C3 169°; N1-C2-C3-O4 -65°; C2-C3-O4-C5 -81°; C3-O4-C5-C6 180°; N1-C2-C11-C12 -17° | 0.69 |
| 3 | H16-N1-C2-C3 -63°; N1-C2-C3-O4 62°; C2-C3-O4-C5 180°; C3-O4-C5-C6 1°; N1-C2-C11-C12 -113° | 0.80 |
| 4 | H16-N1-C2-C3 -69°; N1-C2-C3-O4 -58°; C2-C3-O4-C5 177°; C3-O4-C5-C6 1°; N1-C2-C11-C12 120° | 1.02 |
| 5 | H16-N1-C2-C3 -73°; N1-C2-C3-O4 -177°; C2-C3-O4-C5 180°; C3-O4-C5-C6 -180°; N1-C2-C11-C12 117° | 1.27 |

### N[C@@H](CS)OC(F)(F)F

| conformer | shape | ΔE (kcal/mol) |
| --- | --- | --- |
| 1 | H10-N1-C2-C3 177°; N1-C2-C3-S4 55°; C2-C3-S4-H15 -88°; N1-C2-O5-C6 93°; C2-O5-C6-F7 65° | 0.00 |
| 2 | H10-N1-C2-C3 176°; N1-C2-C3-S4 -70°; C2-C3-S4-H15 55°; N1-C2-O5-C6 129°; C2-O5-C6-F7 178° | 0.09 |
| 3 | H10-N1-C2-C3 179°; N1-C2-C3-S4 -173°; C2-C3-S4-H15 77°; N1-C2-O5-C6 93°; C2-O5-C6-F7 64° | 1.07 |
| 4 | H10-N1-C2-C3 177°; N1-C2-C3-S4 56°; C2-C3-S4-H15 -86°; N1-C2-O5-C6 172°; C2-O5-C6-F7 -160° | 1.43 |

### N[C@@H](CS)c1cccs1

| conformer | shape | ΔE (kcal/mol) |
| --- | --- | --- |
| 1 | H10-N1-C2-C3 -57°; N1-C2-C3-S4 62°; C2-C3-S4-H15 64°; N1-C2-C5-C6 -15° | 0.00 |
| 2 | H10-N1-C2-C3 177°; N1-C2-C3-S4 -62°; C2-C3-S4-H15 -69°; N1-C2-C5-C6 -29° | 0.18 |
| 3 | H10-N1-C2-C3 -175°; N1-C2-C3-S4 -62°; C2-C3-S4-H15 80°; N1-C2-C5-C6 -33° | 0.44 |
| 4 | H10-N1-C2-C3 -175°; N1-C2-C3-S4 -175°; C2-C3-S4-H15 -65°; N1-C2-C5-C6 -45° | 1.11 |
| 5 | H10-N1-C2-C3 -72°; N1-C2-C3-S4 -64°; C2-C3-S4-H15 47°; N1-C2-C5-C6 -62° | 1.55 |